# Enthalpies of homolysis of CC(=O)OB(O)N(CN)c1nnno1 (computed, isolated molecules, 298.15 K, some bonds left out, machine-learned potential, ±2 kJ/mol)

bond	radicals formed	enthalpy of homolysis (kJ/mol)
C-N	[CH2]N(B(O)OC(C)=O)c1nnno1 + amino radical ([NH2])	366
C-N	CC(=O)OB(O)[N]c1nnno1 + [CH2]N	379
C-H	CC(=O)OB(O)N([CH]N)c1nnno1 + hydrogen atom ([H])	398
C-C	methyl radical ([CH3]) + NCN(B(O)O[C]=O)c1nnno1	411
C-H	[CH2]C(=O)OB(O)N(CN)c1nnno1 + hydrogen atom ([H])	411
N-H	CC(=O)OB(O)N(C[NH])c1nnno1 + hydrogen atom ([H])	433
C-O	acetyl radical (C[C]=O) + NCN(B([O])O)c1nnno1	449
O-H	CC(=O)OB([O])N(CN)c1nnno1 + hydrogen atom ([H])	507
B-N	CC(=O)O[B]O + NC[N]c1nnno1	530
B-O	CC([O])=O + NCN([B]O)c1nnno1	569
B-O	CC(=O)O[B]N(CN)c1nnno1 + hydroxyl radical ([OH])	644